**Conformers of c1ccc(CO[C@@H]2C[C@@H]3SCNC[C@H]3CCO2)cc1 (computed, isolated molecules, atoms numbered as in the SMILES, hydrogens last, ±0.1 kcal/mol)**

| conformer | shape | energy above the lowest (kcal/mol) |
| --- | --- | --- |
| 1 | C3-C4-C5-O6 53°; C4-C5-O6-C7 61°; C5-O6-C7-C8 178°; C8 on C9 equatorial; C15 on C14 equatorial | 0.00 |
| 2 | C3-C4-C5-O6 56°; C4-C5-O6-C7 67°; C5-O6-C7-C8 -169° | 0.13 |
| 3 | C3-C4-C5-O6 55°; C4-C5-O6-C7 61°; C5-O6-C7-C8 -177°; C8 on C9 equatorial; C15 on C14 equatorial | 1.80 |
| 4 | C3-C4-C5-O6 126°; C4-C5-O6-C7 -58°; C5-O6-C7-C8 -150°; C8 on C9 equatorial; C15 on C14 equatorial | 2.27 |
| 5 | C3-C4-C5-O6 -124°; C4-C5-O6-C7 63°; C5-O6-C7-C8 -173° | 2.74 |